**Computed bond dissociation enthalpies of NC(O)C(=O)OCC1CC1 (isolated molecules, 298.15 K, some bonds left out, ±0.02 eV)**

bond: radicals formed; bond dissociation enthalpy (eV)
- C-H: NC(O)C(=O)OCC1[CH]C1 + hydrogen atom ([H]); 4.728
- O-H: NC([O])C(=O)OCC1CC1 + hydrogen atom ([H]); 4.723
- C-H: NC(O)C(=O)OC[C]1CC1 + hydrogen atom ([H]); 4.670
- N-H: [NH]C(O)C(=O)OCC1CC1 + hydrogen atom ([H]); 4.449
- C-O: NC(O)[C]=O + [O]CC1CC1; 4.409
- C-C: [CH2]OC(=O)C(N)O + [CH]1CC1; 4.323
- C-H: NC(O)C(=O)O[CH]C1CC1 + hydrogen atom ([H]); 4.191
- C-C: N[CH]O + O=[C]OCC1CC1; 3.820
- C-O: N[CH]C(=O)OCC1CC1 + hydroxyl radical ([OH]); 3.493
- C-H: N[C](O)C(=O)OCC1CC1 + hydrogen atom ([H]); 3.435
- C-N: amino radical ([NH2]) + O=C([CH]O)OCC1CC1; 3.283